## Tautomeric equilibria (calculated, gas phase, 298.15 K, ±0.011 to 0.03 eV)

tautomer A	tautomer B	ΔH (A to B) (eV)	ΔG (A to B) (eV)
C=C(O)Oc1cnc(CN)cn1	CC(=O)Oc1cnc(CN)cn1	-0.937	-0.988
COC1CCC(O)=C(C2CC2)C1	COC1CCC(=O)C(C2CC2)C1	-0.294	-0.285
COC1CC=C(O)C(C2CC2)C1	COC1CCC(=O)C(C2CC2)C1	-0.396	-0.391
CC=C(O)Cl	CCC(=O)Cl	-0.832	-0.797
C=C(O)C1CCN(Cc2ccccc2)C1	CC(=O)C1CCN(Cc2ccccc2)C1	-0.359	-0.417
CC(O)=C1CCN(Cc2ccccc2)C1	CC(=O)C1CCN(Cc2ccccc2)C1	-0.417	-0.426